Heats of reaction, calculated (isolated molecules, 298.15 K, machine-learned potential, ±0.5 kcal/mol)

reaction: type; reaction enthalpy (kcal/mol)
- Fc1nc(Br)no1 + Cl (hydrogen chloride) → Fc1nc(Cl)no1 + Br (hydrogen bromide): exchange of bromine for chlorine; 0.6
- CCC(C)CS + ClCl (chlorine) → CC(CS)CCCl + Cl (hydrogen chloride): chlorination of a saturated carbon; -28.9
- CCC(C)CS + C (methane) → CCCC (butane) + CCS: exchange of groups with methane; 4.1
- COC#Cc1nnns1 + ClCl (chlorine) → ClCOC#Cc1nnns1 + Cl (hydrogen chloride): chlorination of a saturated carbon; -27.0
- COC#Cc1nnns1 + [H][H] (hydrogen) → COC=Cc1nnns1: hydrogenation of the C#C bond to C=C; -55.5
- CC(CF)N(C)C + ClCl (chlorine) → CC(CF)N(C)CCl + Cl (hydrogen chloride): chlorination of a saturated carbon; -34.5
- CC(CF)N(C)C + C (methane) → CCF + CCN(C)C: exchange of groups with methane; 2.1